**Conformers (computed, gas phase, atoms numbered as in the SMILES, hydrogens last, ±0.1 kcal/mol)**

**C[Si](C)(C)[C@H]1CCCCC[C@H]1S[C@H]1C[C@H]2CNCCS[C@H]2C1**

conformer	shape	relative energy (kcal/mol)
1	C1-Si2-C5-C6 74°; C10-C11-S12-C13 -64°; C11-S12-C13-C14 -42°	0.00
2	C1-Si2-C5-C6 59°; C10-C11-S12-C13 -105°; C11-S12-C13-C14 69°	0.11
3	C1-Si2-C5-C6 -174°; C10-C11-S12-C13 -88°; C11-S12-C13-C14 71°	1.10
4	C1-Si2-C5-C6 -172°; C10-C11-S12-C13 -61°; C11-S12-C13-C14 -174°	1.12
5	C1-Si2-C5-C6 160°; C10-C11-S12-C13 -61°; C11-S12-C13-C14 -172°	2.62

**C[Si](C)(C)[C@H]1CCCCC[C@H]1S[C@H]1C[C@@H]2CNCCS[C@H]2C1**

conformer	shape	relative energy (kcal/mol)
1	C1-Si2-C5-C6 -49°; C10-C11-S12-C13 -58°; C11-S12-C13-C14 -180°	0.00
2	C1-Si2-C5-C6 -48°; C10-C11-S12-C13 -72°; C11-S12-C13-C14 81°	1.29
3	C1-Si2-C5-C6 165°; C10-C11-S12-C13 -85°; C11-S12-C13-C14 82°	2.32
4	C1-Si2-C5-C6 70°; C10-C11-S12-C13 -64°; C11-S12-C13-C14 -45°	2.40

**C[Si](C)(C)[C@H]1CCCCC[C@H]1S[C@@H]1C[C@H]2CNCCS[C@H]2C1**

conformer	shape	relative energy (kcal/mol)
1	C1-Si2-C5-C6 57°; C10-C11-S12-C13 -105°; C11-S12-C13-C14 176°	0.00
2	C1-Si2-C5-C6 79°; C10-C11-S12-C13 -67°; C11-S12-C13-C14 -148°	0.93
3	C1-Si2-C5-C6 180°; C10-C11-S12-C13 -165°; C11-S12-C13-C14 174°	2.29
4	C1-Si2-C5-C6 -179°; C10-C11-S12-C13 -56°; C11-S12-C13-C14 -64°	2.31
5	C1-Si2-C5-C6 -49°; C10-C11-S12-C13 -64°; C11-S12-C13-C14 -148°	3.53

**Cc1cc(Oc2nnn[nH]2)c(F)c(C(F)(F)F)c1**

conformer	shape	relative energy (kcal/mol)
1	C3-C4-O5-C6 -112°; C4-O5-C6-N7 13°; C11-C13-C14-F15 -179°	0.00
2	C3-C4-O5-C6 -110°; C4-O5-C6-N7 11°; C11-C13-C14-F15 -59°	0.03
3	C3-C4-O5-C6 -47°; C4-O5-C6-N7 -2°; C11-C13-C14-F15 -59°	0.12
4	C3-C4-O5-C6 -113°; C4-O5-C6-N7 -178°; C11-C13-C14-F15 180°	3.11

**NC[C@H]1CS[C@H]2CCC[C@]12[N+](=O)[O-]**

conformer	shape	relative energy (kcal/mol)
1	H14-N1-C2-C3 171°; N1-C2-C3-C4 178°; C9-C10-N11-O12 -163°	0.00
2	H14-N1-C2-C3 82°; N1-C2-C3-C4 -180°; C9-C10-N11-O12 125°	0.63
3	H14-N1-C2-C3 171°; N1-C2-C3-C4 64°; C9-C10-N11-O12 -162°	0.81
4	H14-N1-C2-C3 -64°; N1-C2-C3-C4 62°; C9-C10-N11-O12 -163°	1.28
5	H14-N1-C2-C3 67°; N1-C2-C3-C4 -180°; C9-C10-N11-O12 -55°	1.74

**NC[C@H]1CS[C@H]2CCC[C@@]12[N+](=O)[O-]**

conformer	shape	relative energy (kcal/mol)
1	H14-N1-C2-C3 -63°; N1-C2-C3-C4 -172°; C9-C10-N11-O12 167°	0.00
2	H14-N1-C2-C3 178°; N1-C2-C3-C4 -178°; C9-C10-N11-O12 -16°	0.11
3	H14-N1-C2-C3 -174°; N1-C2-C3-C4 63°; C9-C10-N11-O12 12°	1.13
4	H14-N1-C2-C3 67°; N1-C2-C3-C4 173°; C9-C10-N11-O12 -171°	1.53
5	H14-N1-C2-C3 58°; N1-C2-C3-C4 65°; C9-C10-N11-O12 -168°	1.93